Geometry and vibrations of O=[N+]([O-])c1ccc(C/C(=N/O)c2cccs2)cc1, C12H10N2O3S (calculated, isolated molecules, Å, at the energy minimum)

Vibrational wavenumbers, cm⁻¹: 14, 25, 35, 53, 62, 103, 166, 187, 216, 261, 285, 293, 328, 375, 404, 418, 440, 466, 484, 511, 528, 564, 606, 637, 641, 680, 690, 720, 731, 765, 776, 818, 852, 862, 869, 876, 878, 930, 932, 984, 1000, 1008, 1036, 1058, 1087, 1105, 1121, 1134, 1185, 1199, 1221, 1237, 1298, 1311, 1341, 1355, 1386, 1389, 1408, 1449, 1461, 1480, 1534, 1554, 1584, 1649, 1654, 1665, 3052, 3105, 3185, 3190, 3224, 3234, 3235, 3254, 3281, 3837
Zero-point energy: 538.1 kJ/mol
Entropy at 298.15 K (vibrations below 60 cm^-1 counted as 60): 530.3 J/(mol K)
Rotational constants (GHz): 0.685, 0.207, 0.186

28
O=[N+]([O-])c1ccc(C/C(=N/O)c2cccs2)cc1 C12H10N2O3S
O -3.627 -3.399 1.437
N -3.755 -2.186 1.526
O -4.591 -1.623 2.216
C -2.837 -1.346 0.747
C -1.897 -1.959 -0.067
C -1.033 -1.158 -0.799
C -1.106 0.233 -0.716
C -0.173 1.092 -1.537
C 1.269 0.666 -1.427
N 1.708 0.081 -2.487
O 3.036 -0.339 -2.377
C 1.992 0.919 -0.185
C 3.237 0.508 0.246
C 3.556 0.981 1.541
C 2.562 1.747 2.083
S 1.232 1.891 1.031
C -2.063 0.815 0.113
C -2.940 0.031 0.852
H -1.856 -3.036 -0.118
H -0.290 -1.614 -1.440
H -0.279 2.136 -1.237
H -0.447 1.025 -2.590
H 3.198 -0.708 -3.248
H 3.885 -0.108 -0.348
H 4.482 0.764 2.049
H 2.542 2.231 3.045
H -2.120 1.892 0.189
H -3.684 0.464 1.500